# Geometry of N#CCC[P@H]CN, C4H9N2P (computed, isolated molecules, Å, at the energy minimum)

Rotational constants (GHz): 3.086, 1.361, 1.293

16
N#CCC[P@H]CN C4H9N2P
N 1.5049 2.5902 0.9778
C 0.6982 1.7850 1.1726
C -0.3247 0.7609 1.3813
C -1.2952 0.6487 0.2037
P -0.5862 0.2824 -1.4647
C 0.7884 -0.8763 -1.0229
N 0.2040 -2.0896 -0.4501
H 0.1712 -0.1960 1.5416
H -0.8663 1.0030 2.2958
H -1.8725 1.5684 0.0979
H -2.0028 -0.1484 0.4280
H 0.2202 1.4347 -1.5927
H 1.3739 -1.0390 -1.9339
H 1.4572 -0.4289 -0.2885
H -0.3990 -2.5392 -1.1278
H 0.9288 -2.7559 -0.2182